## Geometry (computed, isolated molecules, Å, at the energy minimum)

### COc1ccc(N)nn1, C5H7N3O

Rotational constants (GHz): 4.887, 1.087, 0.895

16
COc1ccc(N)nn1 C5H7N3O
H 1.897 2.599 -1.951
N 0.047 1.497 0.312
C -0.297 -0.774 0.253
H 1.048 3.389 -0.743
H 1.302 0.219 -2.537
C -1.396 -1.747 2.087
H -1.699 -2.746 2.380
C 0.340 -0.912 -0.998
O -0.771 -1.902 0.814
N -0.440 0.370 0.873
H -0.699 -1.327 2.808
H 0.427 -1.885 -1.456
H -2.259 -1.089 2.013
C 0.640 1.438 -0.863
C 0.814 0.226 -1.573
N 1.045 2.643 -1.420

### C#Cc1c(N)ncc(C(=O)c2ccccn2)c1F, C13H8FN3O

Rotational constants (GHz): 0.865, 0.276, 0.227

26
C#Cc1c(N)ncc(C(=O)c2ccccn2)c1F C13H8FN3O
H -2.584 -1.532 -1.250
C -0.913 -0.797 -0.152
O -2.904 -0.033 0.835
N -0.902 -2.592 -1.772
C 0.447 -1.001 0.055
H -2.536 1.934 2.431
N -0.193 1.987 0.019
C -1.749 0.212 0.542
C 3.703 -2.470 -0.294
H 0.246 5.037 1.361
H 1.067 3.542 -0.440
C 0.407 -2.758 -1.558
H 2.019 -3.805 -2.250
H 0.500 -4.171 -2.995
N 1.018 -3.751 -2.247
C 2.529 -2.218 -0.422
C -1.522 -1.649 -1.072
F 1.101 -0.299 0.971
C -0.186 4.056 1.233
C -1.178 1.569 0.818
H 4.737 -2.670 -0.159
C -1.209 3.605 2.059
C 0.279 3.216 0.226
H -1.595 4.230 2.851
C 1.144 -1.979 -0.633
C -1.727 2.338 1.841

### C[S@](=O)C1C=CC=C1, C6H8OS

Rotational constants (GHz): 3.580, 1.318, 1.261

16
C[S@](=O)C1C=CC=C1 C6H8OS
H -0.450 -2.074 1.906
C 0.533 0.808 0.485
H 0.343 -1.231 -1.582
C -0.920 1.016 0.778
S 0.947 1.058 -1.285
C -0.020 -0.286 -1.978
O 2.370 0.679 -1.433
H 1.768 -1.053 0.890
C -1.406 -0.099 1.359
C -0.332 -1.090 1.478
H 1.175 1.551 0.967
H 0.141 -0.239 -3.052
H -2.423 -0.250 1.688
H -1.459 1.923 0.554
H -1.072 -0.136 -1.746
C 0.805 -0.577 0.970